## Deprotonation enthalpies of N#CCC(=O)CCc1ccccc1 (computed, gas phase, 298.15 K, machine-learned potential, ±0.6 kcal/mol)

ion formed	atom	deprotonation enthalpy (kcal/mol)
N#C[CH-]C(=O)CCc1ccccc1	C	334.1
N#CCC(=O)[CH-]Cc1ccccc1	C	349.8